**Vibrations, calculated (gas phase, harmonic)**

O=C(C[C@@H]1CN[C@@H]2CCC[C@@H]2C1)[C@H]1CNc2nc[nH]c21, C15H22N4O:

Frequencies (harmonic, cm-1): 18, 20, 53, 78, 90, 101, 109, 153, 191, 202, 230, 271, 295, 303, 340, 381, 394, 424, 430, 449, 469, 488, 553, 582, 598, 636, 652, 659, 679, 698, 733, 761, 770, 800, 809, 823, 828, 869, 892, 904, 908, 912, 930, 951, 958, 969, 1000, 1009, 1035, 1039, 1044, 1056, 1073, 1092, 1095, 1134, 1141, 1152, 1167, 1181, 1190, 1209, 1224, 1225, 1234, 1244, 1254, 1259, 1285, 1293, 1298, 1307, 1314, 1323, 1332, 1333, 1343, 1352, 1355, 1377, 1385, 1389, 1403, 1413, 1416, 1443, 1469, 1475, 1486, 1491, 1493, 1500, 1505, 1514, 1524, 1535, 1644, 1757, 3003, 3018, 3020, 3028, 3034, 3035, 3039, 3045, 3058, 3068, 3071, 3076, 3078, 3084, 3087, 3099, 3104, 3120, 3263, 3522, 3556, 3678
Zero-point energy: 964.5 kJ/mol
Entropy at 298.15 K (vibrations below 60 cm^-1 counted as 60): 553.0 J/(mol K)
Rotational constants (GHz): 0.539, 0.270, 0.225

O=C(C[C@@H]1CN[C@@H]2CCC[C@H]2C1)[C@@H]1CNc2nc[nH]c21, C15H22N4O:

Frequencies (harmonic, cm-1): 5, 20, 35, 74, 84, 103, 107, 146, 177, 201, 222, 255, 295, 300, 327, 348, 375, 420, 450, 475, 509, 517, 522, 545, 585, 620, 644, 666, 682, 702, 734, 757, 772, 799, 805, 825, 847, 861, 900, 914, 927, 938, 958, 970, 973, 986, 989, 1000, 1007, 1028, 1053, 1074, 1090, 1100, 1112, 1123, 1142, 1149, 1150, 1171, 1194, 1195, 1208, 1228, 1242, 1246, 1259, 1272, 1282, 1293, 1298, 1311, 1319, 1322, 1329, 1337, 1346, 1358, 1367, 1373, 1381, 1390, 1411, 1419, 1428, 1452, 1459, 1475, 1476, 1490, 1496, 1503, 1512, 1515, 1522, 1544, 1656, 1759, 2888, 2951, 2970, 3007, 3010, 3017, 3021, 3041, 3049, 3064, 3068, 3071, 3088, 3092, 3100, 3106, 3113, 3118, 3265, 3517, 3550, 3679
Zero-point energy: 963.1 kJ/mol
Entropy at 298.15 K (vibrations below 60 cm^-1 counted as 60): 558.1 J/(mol K)
Rotational constants (GHz): 0.865, 0.158, 0.146

O=C(C[C@@H]1CNCOC1)[C@@H]1CCCC[C@@H]2CCCCCC[C@@H]21, C19H33NO2:

Frequencies (harmonic, cm-1): 22, 35, 48, 91, 93, 106, 131, 144, 165, 176, 195, 217, 229, 240, 266, 269, 282, 291, 310, 327, 340, 379, 388, 411, 417, 444, 455, 475, 484, 495, 515, 548, 592, 631, 648, 688, 716, 760, 788, 798, 804, 829, 846, 861, 872, 891, 898, 899, 909, 923, 932, 958, 970, 976, 1002, 1011, 1018, 1018, 1027, 1047, 1062, 1079, 1093, 1104, 1108, 1111, 1114, 1128, 1131, 1148, 1154, 1167, 1180, 1186, 1194, 1198, 1228, 1234, 1239, 1244, 1251, 1266, 1281, 1287, 1295, 1300, 1313, 1324, 1335, 1346, 1348, 1350, 1355, 1362, 1370, 1374, 1378, 1380, 1383, 1389, 1390, 1395, 1398, 1404, 1404, 1410, 1412, 1423, 1425, 1439, 1451, 1481, 1487, 1488, 1489, 1492, 1495, 1499, 1499, 1500, 1503, 1507, 1508, 1511, 1521, 1763, 2945, 2987, 3000, 3000, 3003, 3006, 3008, 3011, 3011, 3014, 3016, 3018, 3021, 3025, 3027, 3042, 3048, 3049, 3052, 3056, 3061, 3064, 3065, 3068, 3068, 3073, 3082, 3084, 3092, 3103, 3111, 3135, 3518
Zero-point energy: 1329.3 kJ/mol
Entropy at 298.15 K (vibrations below 60 cm^-1 counted as 60): 609.9 J/(mol K)
Rotational constants (GHz): 0.444, 0.174, 0.143

O=C(C[C@@H]1CNCOC1)[C@H]1CCCC[C@@H]2CCCCCC[C@H]21, C19H33NO2:

Frequencies (harmonic, cm-1): 27, 33, 44, 74, 77, 101, 107, 141, 147, 172, 194, 204, 243, 255, 265, 269, 277, 300, 311, 327, 336, 370, 382, 393, 415, 445, 470, 475, 484, 492, 513, 529, 556, 625, 650, 709, 716, 745, 782, 791, 813, 830, 853, 864, 876, 883, 900, 905, 915, 932, 942, 946, 975, 976, 995, 998, 1010, 1022, 1030, 1046, 1070, 1070, 1085, 1101, 1105, 1113, 1119, 1133, 1140, 1145, 1151, 1174, 1176, 1177, 1190, 1195, 1226, 1236, 1241, 1250, 1257, 1262, 1276, 1282, 1291, 1293, 1314, 1316, 1328, 1333, 1341, 1345, 1354, 1362, 1365, 1375, 1380, 1384, 1386, 1388, 1388, 1394, 1397, 1399, 1402, 1409, 1414, 1419, 1423, 1439, 1463, 1484, 1485, 1488, 1490, 1491, 1493, 1500, 1501, 1503, 1504, 1507, 1509, 1511, 1512, 1762, 2952, 2995, 2998, 3001, 3003, 3008, 3010, 3012, 3014, 3019, 3019, 3020, 3025, 3030, 3036, 3042, 3044, 3050, 3052, 3058, 3061, 3063, 3064, 3066, 3066, 3068, 3071, 3081, 3092, 3095, 3103, 3137, 3523
Zero-point energy: 1328.2 kJ/mol
Entropy at 298.15 K (vibrations below 60 cm^-1 counted as 60): 616.6 J/(mol K)
Rotational constants (GHz): 0.405, 0.187, 0.155

O=C(C[C@@H]1CNCOC1)[C@H]1CCCC[C@H]2CCCCCC[C@@H]21, C19H33NO2:

Frequencies (harmonic, cm-1): 14, 22, 30, 36, 75, 90, 106, 127, 159, 180, 202, 213, 231, 246, 264, 270, 296, 298, 341, 344, 373, 377, 384, 406, 423, 442, 449, 476, 482, 510, 537, 548, 593, 612, 660, 699, 743, 768, 782, 792, 804, 817, 828, 858, 869, 873, 895, 898, 906, 931, 934, 946, 961, 986, 991, 1006, 1016, 1026, 1037, 1043, 1063, 1069, 1083, 1096, 1113, 1116, 1124, 1137, 1140, 1144, 1151, 1157, 1176, 1182, 1188, 1197, 1226, 1234, 1236, 1240, 1245, 1263, 1270, 1285, 1287, 1297, 1312, 1320, 1331, 1332, 1335, 1345, 1349, 1362, 1368, 1372, 1376, 1381, 1384, 1388, 1392, 1393, 1398, 1402, 1404, 1409, 1414, 1416, 1418, 1425, 1452, 1482, 1486, 1489, 1490, 1491, 1497, 1498, 1500, 1504, 1512, 1512, 1515, 1518, 1519, 1758, 2954, 2979, 3001, 3002, 3006, 3007, 3010, 3015, 3017, 3019, 3027, 3029, 3036, 3036, 3038, 3040, 3048, 3048, 3055, 3055, 3061, 3067, 3067, 3076, 3077, 3079, 3083, 3089, 3093, 3116, 3119, 3136, 3525
Zero-point energy: 1329.1 kJ/mol
Entropy at 298.15 K (vibrations below 60 cm^-1 counted as 60): 617.7 J/(mol K)
Rotational constants (GHz): 0.529, 0.141, 0.121